Computed proton affinities of c1ccc(-c2ccon2)cc1 (isolated molecules, 298.15 K, machine-learned potential, ±0.02 eV)

{"ion_formed": "c1ccc(-c2cco[nH+]2)cc1", "atom": "N", "proton_affinity_ev": 9.157}